Calculated conformers (isolated molecules, atoms numbered as in the SMILES, hydrogens last, machine-learned potential, ±0.1 kcal/mol)

NCCC(=O)COC(F)(F)F:

| conformer | shape | relative energy (kcal/mol) |
| --- | --- | --- |
| 1 | H12-N1-C2-C3 -77°; N1-C2-C3-C4 64°; C2-C3-C4-O5 7°; C3-C4-C6-O7 -19°; C4-C6-O7-C8 -95° | 0.00 |
| 2 | H12-N1-C2-C3 61°; N1-C2-C3-C4 48°; C2-C3-C4-O5 -122°; C3-C4-C6-O7 35°; C4-C6-O7-C8 -170° | 0.54 |
| 3 | H12-N1-C2-C3 -175°; N1-C2-C3-C4 59°; C2-C3-C4-O5 83°; C3-C4-C6-O7 -21°; C4-C6-O7-C8 -89° | 0.73 |
| 4 | H12-N1-C2-C3 -175°; N1-C2-C3-C4 176°; C2-C3-C4-O5 0°; C3-C4-C6-O7 -13°; C4-C6-O7-C8 169° | 1.51 |
| 5 | H12-N1-C2-C3 -70°; N1-C2-C3-C4 178°; C2-C3-C4-O5 105°; C3-C4-C6-O7 -18°; C4-C6-O7-C8 168° | 2.45 |

NCCC(=O)Cc1cccs1:

| conformer | shape | relative energy (kcal/mol) |
| --- | --- | --- |
| 1 | H12-N1-C2-C3 75°; N1-C2-C3-C4 -64°; C2-C3-C4-O5 -9°; C3-C4-C6-C7 44°; C4-C6-C7-C8 -104° | 0.00 |
| 2 | H12-N1-C2-C3 -73°; N1-C2-C3-C4 68°; C2-C3-C4-O5 -2°; C3-C4-C6-C7 -74°; C4-C6-C7-C8 -68° | 0.22 |
| 3 | H12-N1-C2-C3 -169°; N1-C2-C3-C4 -66°; C2-C3-C4-O5 -5°; C3-C4-C6-C7 -73°; C4-C6-C7-C8 -66° | 0.48 |
| 4 | H12-N1-C2-C3 59°; N1-C2-C3-C4 50°; C2-C3-C4-O5 -128°; C3-C4-C6-C7 55°; C4-C6-C7-C8 -115° | 1.12 |

Nc1ccc(CC(=O)CB(O)O)cc1:

| conformer | shape | relative energy (kcal/mol) |
| --- | --- | --- |
| 1 | H15-N1-C2-C3 -157°; C4-C5-C6-C7 63°; C5-C6-C7-O8 -112°; C6-C7-C9-B10 -133°; C7-C9-B10-O11 153°; hydrogen bond O12-H···O8 1.94 Å | 0.00 |
| 2 | H15-N1-C2-C3 156°; C4-C5-C6-C7 -109°; C5-C6-C7-O8 -119°; C6-C7-C9-B10 -106°; C7-C9-B10-O11 -46°; hydrogen bond O11-H···O8 2.15 Å | 2.33 |
| 3 | H15-N1-C2-C3 -158°; C4-C5-C6-C7 -118°; C5-C6-C7-O8 -120°; C6-C7-C9-B10 -115°; C7-C9-B10-O11 -40°; hydrogen bond O11-H···O8 2.06 Å | 2.45 |
| 4 | H15-N1-C2-C3 28°; C4-C5-C6-C7 -113°; C5-C6-C7-O8 -59°; C6-C7-C9-B10 -72°; C7-C9-B10-O11 75° | 8.64 |

Nc1ccc(CC(=O)CCc2ccccc2)cc1:

| conformer | shape | relative energy (kcal/mol) |
| --- | --- | --- |
| 1 | H19-N1-C2-C3 -156°; C4-C5-C6-C7 -112°; C5-C6-C7-O8 -106°; C6-C7-C9-C10 -143°; C7-C9-C10-C11 66° | 0.00 |
| 2 | H19-N1-C2-C3 -28°; C4-C5-C6-C7 64°; C5-C6-C7-O8 -106°; C6-C7-C9-C10 -144°; C7-C9-C10-C11 67° | 0.20 |
| 3 | H19-N1-C2-C3 -156°; C4-C5-C6-C7 -115°; C5-C6-C7-O8 -119°; C6-C7-C9-C10 107°; C7-C9-C10-C11 -62° | 2.09 |
| 4 | H19-N1-C2-C3 27°; C4-C5-C6-C7 -58°; C5-C6-C7-O8 119°; C6-C7-C9-C10 -118°; C7-C9-C10-C11 64° | 2.33 |

Nc1ccc(CC(=O)C[N+](=O)[O-])cc1:

| conformer | shape | relative energy (kcal/mol) |
| --- | --- | --- |
| 1 | H15-N1-C2-C3 27°; C4-C5-C6-C7 69°; C5-C6-C7-O8 -125°; C6-C7-C9-N10 38°; C7-C9-N10-O11 39° | 0.00 |
| 2 | H15-N1-C2-C3 156°; C4-C5-C6-C7 105°; C5-C6-C7-O8 104°; C6-C7-C9-N10 -45°; C7-C9-N10-O11 -56° | 0.12 |
| 3 | H15-N1-C2-C3 -157°; C4-C5-C6-C7 73°; C5-C6-C7-O8 -105°; C6-C7-C9-N10 45°; C7-C9-N10-O11 -123° | 0.15 |

Nc1ccc(CC(=O)C[SiH3])cc1:

| conformer | shape | relative energy (kcal/mol) |
| --- | --- | --- |
| 1 | H13-N1-C2-C3 -157°; C4-C5-C6-C7 66°; C5-C6-C7-O8 -117°; C6-C7-C9-Si10 -94° | 0.00 |
| 2 | H13-N1-C2-C3 -156°; C4-C5-C6-C7 -68°; C5-C6-C7-O8 119°; C6-C7-C9-Si10 94° | 0.04 |
| 3 | H13-N1-C2-C3 26°; C4-C5-C6-C7 -115°; C5-C6-C7-O8 -109°; C6-C7-C9-Si10 92° | 0.66 |
| 4 | H13-N1-C2-C3 -157°; C4-C5-C6-C7 -67°; C5-C6-C7-O8 131°; C6-C7-C9-Si10 -78° | 0.78 |